Tautomeric equilibria (calculated, gas phase, 298.15 K, machine-learned potential, ±0.6 kcal/mol):

tautomer A	tautomer B	ΔH (A to B) (kcal/mol)	ΔG (A to B) (kcal/mol)	B at equilibrium (%)
O=[N+]([O-])C1CCCC(C(F)(F)F)N1	[O-][N+](O)=C1CCCC(C(F)(F)F)N1	10.5	10.0	<1